Calculated deprotonation enthalpies (gas phase, 298.15 K, machine-learned potential, ±0.5 kcal/mol)

**C=COCNC(C)=O**

ion formed: atom; deprotonation enthalpy (kcal/mol)
- C=COC[N-]C(C)=O: N; 352.1
- C=COCNC([CH2-])=O: C; 370.1

**C=COCS**

- C=COC[S-]: S; 344.5

**C=COCS(C)(=O)=O**

- C=COCS([CH2-])(=O)=O: C; 360.4
- C=CO[CH-]S(C)(=O)=O: C; 362.0

**C=COC[N+](=O)[O-]**

- C=CO[CH-][N+](=O)[O-]: C; 354.0

**CC#CCOC=CN**

- CC#CCOC=C[NH-]: N; 373.3